Computed geometry and vibrations (isolated molecules, Å, at the energy minimum):

**C[C@H]1C[C@@H](F)[C@H]2CO[C@H](Cl)[C@@](C)(C(F)(F)NO)[C@@H]2O1, C11H17ClF3NO3**

Harmonic vibrations (cm^-1): 47, 58, 67, 101, 139, 166, 173, 184, 195, 213, 226, 229, 236, 261, 277, 289, 307, 320, 329, 338, 361, 401, 405, 416, 433, 476, 499, 540, 571, 582, 639, 659, 725, 790, 796, 814, 842, 877, 895, 902, 909, 935, 967, 998, 1007, 1020, 1030, 1050, 1063, 1083, 1099, 1106, 1123, 1136, 1162, 1168, 1178, 1201, 1218, 1256, 1267, 1274, 1300, 1307, 1314, 1338, 1352, 1367, 1383, 1390, 1392, 1395, 1398, 1405, 1423, 1423, 1430, 1435, 1471, 1500, 1502, 1509, 1512, 1513, 1526, 3025, 3041, 3048, 3050, 3052, 3058, 3065, 3068, 3074, 3105, 3116, 3122, 3146, 3154, 3161, 3528, 3832
Zero-point energy: 761.1 kJ/mol
Entropy at 298.15 K (vibrations below 60 cm^-1 counted as 60): 563.4 J/(mol K)
Rotational constants (GHz): 0.483, 0.319, 0.226

36
C[C@H]1C[C@@H](F)[C@H]2CO[C@H](Cl)[C@@](C)(C(F)(F)NO)[C@@H]2O1 C11H17ClF3NO3
C 0.27 -2.17 -1.00
C 2.13 1.56 -0.13
H -1.59 2.44 2.51
H -1.60 -4.21 -1.40
H 0.07 -0.85 -3.31
F 0.85 -2.96 -1.94
F 0.85 -2.56 0.18
H 0.59 -0.40 0.90
H 0.33 0.81 -2.77
H -2.86 0.62 1.21
C -1.48 -0.28 2.55
C 0.59 -0.67 -1.23
H 2.62 -0.96 -0.47
C -1.32 2.06 1.52
H 2.52 2.57 -0.22
C 0.15 0.11 0.04
N -1.12 -2.42 -1.03
H -1.16 -0.06 -2.33
H -1.83 2.68 0.78
Cl 2.86 -1.12 -2.78
H -1.59 -1.81 -0.38
C 2.13 -0.46 -1.31
O -1.36 -3.75 -0.59
F 0.86 1.69 2.40
H -0.42 -0.30 2.80
H -2.01 0.09 3.43
H 0.43 3.30 1.29
H 0.17 2.07 -0.80
C 0.63 1.55 0.04
C 0.17 2.24 1.31
C -1.78 0.62 1.36
O -1.27 0.07 0.14
C -0.09 -0.16 -2.49
O 2.47 0.90 -1.34
H 2.62 1.07 0.72
H -1.82 -1.30 2.35

**C[C@H]1C[C@H](F)C[C@H]([C@@](C)(Cl)CS(=O)(=O)c2ccccc2)N1, C15H21ClFNO2S**

Harmonic vibrations (cm^-1): 13, 39, 45, 62, 74, 96, 104, 142, 171, 181, 196, 216, 236, 244, 246, 262, 284, 303, 314, 319, 342, 389, 398, 406, 408, 438, 451, 464, 484, 529, 550, 567, 603, 621, 622, 659, 699, 712, 761, 800, 828, 848, 857, 860, 872, 913, 942, 945, 948, 978, 995, 999, 1014, 1016, 1018, 1045, 1061, 1069, 1099, 1112, 1115, 1127, 1156, 1162, 1168, 1175, 1177, 1190, 1197, 1223, 1235, 1255, 1271, 1294, 1326, 1328, 1333, 1344, 1363, 1366, 1371, 1384, 1389, 1403, 1409, 1415, 1424, 1427, 1471, 1482, 1494, 1497, 1503, 1508, 1511, 1516, 1523, 1633, 1637, 3002, 3023, 3032, 3038, 3047, 3054, 3066, 3071, 3097, 3110, 3120, 3128, 3129, 3130, 3147, 3188, 3197, 3204, 3212, 3216, 3504
Zero-point energy: 911.5 kJ/mol
Entropy at 298.15 K (vibrations below 60 cm^-1 counted as 60): 613.0 J/(mol K)
Rotational constants (GHz): 0.448, 0.175, 0.159

42
C[C@H]1C[C@H](F)C[C@H]([C@@](C)(Cl)CS(=O)(=O)c2ccccc2)N1 C15H21ClFNO2S
S -0.09 -2.17 0.87
C -1.03 2.80 -1.54
N -0.36 -0.05 -1.94
C -0.64 -0.26 4.35
H 2.17 -1.83 0.43
H 3.45 -0.27 -0.83
C -1.96 -0.23 -3.75
H 1.15 -1.92 -1.02
H -1.53 3.18 -0.65
H -1.54 -0.25 2.39
H 2.31 -0.09 -2.19
O -1.33 -1.66 0.36
H 0.94 2.22 -2.08
H -1.35 -1.03 -4.18
C -0.78 -0.67 3.03
C 0.31 2.17 -1.19
C 1.27 -1.44 -0.04
H -1.30 0.50 4.75
H -2.63 1.35 -1.59
C 2.58 0.27 -1.19
H -2.72 -0.69 -3.11
H -0.38 1.19 -3.63
Cl 1.81 0.84 1.32
H 0.80 2.73 -0.40
C 1.05 -2.23 3.34
H -2.52 2.38 -3.02
H 2.84 1.33 -1.26
C -1.93 1.82 -2.29
H 1.68 -3.01 2.93
H 1.94 -2.25 5.28
H -0.62 0.69 0.03
C 0.34 -0.82 5.15
F -0.78 3.90 -2.36
C -1.10 0.72 -2.95
H 0.45 -0.49 6.18
C 0.07 -1.65 2.54
C 1.40 0.06 -0.26
C 1.19 -1.80 4.65
H -2.47 0.29 -4.56
O 0.17 -3.58 0.83
C 0.11 0.72 -0.79
H -0.97 -0.78 -1.59

**C[C@H]1C[C@H](F)C[C@@H](C(F)(F)F)C1, C8H12F4**

Harmonic vibrations (cm^-1): 60, 92, 140, 146, 156, 240, 243, 293, 307, 362, 368, 416, 444, 480, 499, 569, 582, 667, 733, 824, 844, 874, 891, 916, 932, 977, 1004, 1026, 1069, 1111, 1125, 1141, 1168, 1179, 1190, 1221, 1271, 1288, 1310, 1316, 1325, 1359, 1371, 1385, 1398, 1405, 1414, 1417, 1435, 1477, 1486, 1503, 1506, 1509, 3022, 3024, 3029, 3041, 3051, 3069, 3077, 3088, 3092, 3104, 3114, 3116
Zero-point energy: 516.1 kJ/mol
Entropy at 298.15 K (vibrations below 60 cm^-1 counted as 60): 435.0 J/(mol K)
Rotational constants (GHz): 1.370, 0.639, 0.510

24
C[C@H]1C[C@H](F)C[C@@H](C(F)(F)F)C1 C8H12F4
C -0.86 0.58 0.81
C 0.15 -1.71 0.80
H -0.81 -0.73 -1.60
C 0.16 -0.33 -1.31
H 1.01 -2.30 -1.06
H 0.43 0.76 -3.16
C 0.95 0.02 -2.56
C -0.14 -0.48 1.64
F -1.08 -2.30 0.47
H 1.12 -0.87 -3.17
H 0.69 -2.45 1.39
H 1.93 0.43 -2.29
C -0.09 0.92 -0.46
H 0.81 -0.08 2.00
F 0.03 2.39 2.05
H -0.73 -0.76 2.50
C -1.11 1.81 1.64
H -1.85 0.20 0.54
F -1.82 1.54 2.74
C 0.88 -1.39 -0.48
H -0.63 1.67 -1.04
H 1.88 -1.02 -0.22
F -1.79 2.75 0.96
H 0.88 1.36 -0.18

**C[C@H]1C[C@@H](F)C[C@H](C(F)(F)F)C1, C8H12F4**

Harmonic vibrations (cm^-1): 61, 91, 126, 168, 173, 234, 236, 302, 323, 351, 399, 407, 442, 469, 564, 574, 583, 670, 755, 779, 849, 863, 904, 909, 924, 978, 1007, 1020, 1064, 1090, 1123, 1132, 1152, 1178, 1189, 1210, 1277, 1292, 1311, 1317, 1343, 1358, 1377, 1386, 1397, 1400, 1416, 1426, 1435, 1474, 1485, 1501, 1510, 1516, 3027, 3034, 3040, 3046, 3049, 3073, 3077, 3088, 3097, 3111, 3115, 3137
Zero-point energy: 516.9 kJ/mol
Entropy at 298.15 K (vibrations below 60 cm^-1 counted as 60): 432.4 J/(mol K)
Rotational constants (GHz): 1.507, 0.631, 0.556

24
C[C@H]1C[C@@H](F)C[C@H](C(F)(F)F)C1 C8H12F4
C -0.22 2.31 0.26
F 0.24 -1.40 3.02
H -1.69 -0.82 0.49
F 1.77 0.75 -1.39
H 1.19 -0.01 1.08
F -0.39 -2.82 1.52
C -1.01 1.10 -0.23
C 0.50 -1.84 1.78
H -0.30 3.13 -0.46
C -0.59 0.62 -1.62
H -0.53 1.47 -2.31
H -2.06 1.40 -0.30
H -1.36 -0.05 -2.02
F 1.71 -2.42 1.81
H 0.06 -2.02 -0.92
H 0.83 2.09 0.38
C 0.43 -0.73 0.76
H -1.19 0.29 1.77
H -0.62 2.66 1.21
C 0.72 -0.14 -1.65
C -0.94 -0.07 0.76
H 0.90 -0.54 -2.65
C 0.78 -1.25 -0.63
H 1.77 -1.70 -0.64

**C[C@H]1C[C@H](F)C[C@H](OC(=O)c2nnns2)C[C@H]1CCO, C12H18FN3O3S**

Harmonic vibrations (cm^-1): 22, 26, 36, 58, 71, 82, 111, 122, 148, 155, 187, 207, 219, 238, 242, 261, 277, 302, 317, 341, 355, 378, 413, 439, 477, 496, 521, 531, 562, 619, 634, 640, 660, 751, 774, 780, 833, 841, 851, 889, 898, 907, 931, 945, 969, 989, 1000, 1024, 1048, 1053, 1055, 1089, 1099, 1107, 1117, 1143, 1155, 1167, 1181, 1201, 1227, 1234, 1248, 1258, 1286, 1295, 1309, 1321, 1332, 1349, 1367, 1371, 1382, 1386, 1394, 1405, 1417, 1423, 1424, 1427, 1434, 1477, 1483, 1488, 1498, 1506, 1510, 1515, 1529, 1806, 3010, 3016, 3032, 3035, 3039, 3042, 3052, 3061, 3062, 3069, 3086, 3088, 3099, 3110, 3115, 3117, 3120, 3844
Zero-point energy: 807.7 kJ/mol
Entropy at 298.15 K (vibrations below 60 cm^-1 counted as 60): 601.8 J/(mol K)
Rotational constants (GHz): 0.538, 0.194, 0.171

38
C[C@H]1C[C@H](F)C[C@H](OC(=O)c2nnns2)C[C@H]1CCO C12H18FN3O3S
H -0.50 1.04 -1.82
O 3.12 0.07 -1.18
N 5.12 -1.54 2.14
N 4.31 -2.40 2.66
C 1.11 1.77 1.69
H -1.98 -0.53 -2.52
H 1.32 2.65 2.30
C 0.54 -0.78 -1.43
C 3.46 -1.30 0.74
C -1.97 -1.29 -1.74
H -0.34 -2.53 -2.31
C -0.31 1.84 1.16
H 1.07 -0.70 -2.38
C -2.22 0.56 0.08
H -2.47 1.67 -1.79
F -2.73 -2.35 -2.23
O 1.38 0.58 2.41
C 0.09 0.61 -1.01
H -1.00 1.91 2.01
O 1.47 -1.30 -0.44
H -2.54 -1.57 0.28
H -0.42 2.77 0.59
C -2.67 -0.80 -0.48
H -3.73 -0.75 -0.71
N 4.66 -0.90 1.04
C 2.69 -0.75 -0.42
H 0.98 1.23 -0.94
H 0.93 0.63 3.25
H -0.57 -2.40 -0.57
H -0.42 -0.25 0.88
C -2.79 1.71 -0.75
H -2.48 2.68 -0.35
H 1.83 1.78 0.87
C -0.57 -1.83 -1.51
C -0.70 0.63 0.31
H -2.68 0.63 1.07
S 2.88 -2.47 1.81
H -3.87 1.68 -0.74

**C[C@H]1C[C@H](F)C[C@@H](OC(=O)c2nnns2)C[C@H]1CCO, C12H18FN3O3S**

Harmonic vibrations (cm^-1): 27, 28, 36, 50, 61, 79, 113, 119, 155, 165, 194, 199, 220, 237, 248, 257, 275, 297, 320, 337, 387, 397, 426, 441, 469, 487, 500, 526, 562, 588, 640, 662, 728, 731, 760, 779, 805, 840, 855, 873, 892, 912, 936, 943, 953, 989, 997, 1015, 1048, 1051, 1073, 1074, 1084, 1097, 1107, 1160, 1169, 1178, 1193, 1204, 1213, 1244, 1250, 1271, 1299, 1320, 1327, 1336, 1339, 1356, 1375, 1381, 1388, 1393, 1403, 1412, 1414, 1418, 1423, 1434, 1435, 1473, 1478, 1483, 1491, 1500, 1506, 1510, 1522, 1778, 3008, 3022, 3028, 3032, 3038, 3039, 3042, 3054, 3074, 3084, 3088, 3090, 3101, 3106, 3109, 3113, 3125, 3845
Zero-point energy: 808.2 kJ/mol
Entropy at 298.15 K (vibrations below 60 cm^-1 counted as 60): 602.8 J/(mol K)
Rotational constants (GHz): 0.463, 0.200, 0.166

38
C[C@H]1C[C@H](F)C[C@@H](OC(=O)c2nnns2)C[C@H]1CCO C12H18FN3O3S
C 1.39 -1.31 1.51
H 2.89 -0.45 -0.61
C 1.26 -1.72 0.05
H 1.52 0.87 -2.23
O 0.44 -0.56 -3.83
H 2.10 -0.23 3.85
C -0.41 -0.49 -2.98
C 1.34 0.36 3.34
H -1.10 -0.47 0.60
C -2.10 1.40 0.60
C -1.03 0.47 1.15
H -1.93 1.58 -0.46
H 1.84 1.97 -0.17
H 0.20 2.23 -0.71
F 1.86 -2.98 -0.08
N -2.76 -0.95 -2.32
H 0.22 -1.87 -0.22
C 0.87 1.47 -0.29
H 0.34 2.00 1.66
O -2.09 2.68 1.21
N -3.86 -1.75 -4.08
H 0.59 -1.78 2.07
H 1.48 1.41 3.62
C 1.07 0.41 -1.35
O -0.26 -0.04 -1.74
H 2.32 -1.75 1.87
H -2.39 2.58 2.12
H 0.37 0.04 3.71
C 1.92 -0.80 -0.97
N -3.91 -1.42 -2.84
C -1.81 -0.94 -3.22
H 2.41 0.56 1.52
C 0.39 1.06 1.10
H 2.10 -1.39 -1.87
H -3.08 0.93 0.69
H -1.27 0.24 2.19
S -2.34 -1.51 -4.72
C 1.43 0.19 1.83